**Reaction energies (computed, isolated molecules, 298.15 K, machine-learned potential, ±0.7 kcal/mol)**

reaction	type	reaction enthalpy (kcal/mol)	ΔG (kcal/mol)
COc1cccc(CO)n1 + ClCl ⇌ COc1nc(CO)ccc1Cl + Cl	chlorination of the aromatic ring	-26.7	-26.2
COc1cccc(CO)n1 ⇌ COc1cccc(C=O)n1 + [H][H]	loss of hydrogen from the alcohol	16.9	8.4
COc1cccc(CO)n1 + O[N+](=O)[O-] ⇌ COc1cc([N+](=O)[O-])cc(CO)n1 + O	nitration of the aromatic ring with nitric acid	-27.6	-26.3
COc1cccc(CO)n1 + ClCl ⇌ COc1cccc(C(O)Cl)n1 + Cl	chlorination of a saturated carbon	-33.6	-32.7
COc1cccc(CO)n1 + ClCl ⇌ COc1cc(Cl)cc(CO)n1 + Cl	chlorination of the aromatic ring	-29.1	-28.6
COc1cccc(CO)n1 + O[N+](=O)[O-] ⇌ COc1nc(CO)ccc1[N+](=O)[O-] + O	nitration of the aromatic ring with nitric acid	-23.4	-22.1
COc1cccc(CO)n1 + ClCl ⇌ OCc1cccc(OCCl)n1 + Cl	chlorination of a saturated carbon	-29.2	-28.6